Calculated geometry (isolated molecules, Å, at the energy minimum):

50
C16H27ClNO3PS
H 0.2020 -0.7064 -3.5481
O 0.7835 -1.2385 0.4626
H -1.0577 2.7629 0.8716
C -1.4333 0.6799 1.0483
N -1.4754 0.8535 3.5206
C 3.0003 -0.4346 -3.6378
H -1.0705 2.8731 3.4576
C 3.9760 -0.4036 -1.0543
S -0.4494 -2.2451 -1.8846
H -2.5011 2.2484 0.0286
H 3.0762 0.6540 -3.6383
H -3.0418 3.5538 2.1404
H 2.3384 1.8318 -1.9457
Cl -2.9069 2.5977 4.8771
C 1.5376 1.1977 0.0789
C -1.9414 2.2166 3.4221
H 0.1086 -3.6607 1.5235
H 3.9155 -0.6718 -0.0013
C -1.9362 2.1176 0.9507
H -2.2802 0.2379 3.5649
H 4.8717 -0.8749 -1.4612
C 0.6275 -0.0148 -0.1758
H 1.1405 1.9642 0.7368
H -4.0781 -1.1015 0.2580
C 1.4392 1.4705 -1.4523
C -3.4095 -0.2675 0.0661
H -0.9294 0.0863 -2.4348
H -3.9972 0.6508 0.0151
P 2.5699 -1.1365 -1.9878
C -0.6661 0.4852 2.3633
H 2.2724 -0.7419 -4.3865
H -0.3690 -0.5539 2.4624
H 3.9647 -0.8492 -3.9314
H 0.6048 2.1307 -1.6851
H 2.5369 0.9219 0.3938
H -1.1413 -1.9241 0.3870
H 4.0811 0.6768 -1.1606
C -2.7618 2.5013 2.1748
C -0.0577 -0.5596 -2.5005
C -0.1786 -2.1859 -0.0462
O -2.4935 -0.2452 1.1504
H 0.2354 1.0958 2.3694
H 0.9726 -4.3955 -1.3246
H -2.8932 -0.4307 -0.8796
C 0.7991 -4.5056 -0.2643
C 1.0762 -0.0260 -1.6466
H 1.0873 -5.4344 0.2060
C 0.2538 -3.5299 0.4569
H -3.6777 1.9097 2.2194
O -0.7244 0.4198 -0.1592

Structure: C=C[C@H]1O[C@@]2(O[C@]3(OC)CC[C@@H](Cl)NC3)CC[C@]2(P(C)C)CS1